# Geometry, calculated (gas phase, Å, at the energy minimum)

36
C10H14ClN6O2PS2
N -3.66 -0.63 3.32
S -0.48 -0.34 -2.35
O -1.81 1.14 2.54
Cl 3.75 2.67 -1.92
C 2.36 0.33 0.39
C -3.59 -0.38 2.04
N -4.73 -2.16 4.77
P 3.73 -0.24 -2.61
C 3.60 -1.08 -4.24
H 4.74 1.65 -3.79
H 2.96 1.71 -3.92
N -0.65 0.36 0.31
H -5.56 -2.71 4.89
C 1.51 0.07 -0.82
H 2.30 -0.54 1.06
H 4.56 -0.98 -4.75
C -4.54 -1.67 3.51
H -4.55 -1.50 5.51
C 0.13 0.06 -0.80
N 1.84 1.49 1.13
H -3.34 1.57 1.25
C -2.70 0.73 1.55
C 1.96 -0.23 -2.13
C 3.80 1.49 -3.26
H 3.42 -2.14 -4.07
H 3.40 0.43 0.08
S -4.58 -1.40 1.12
H 2.38 1.62 1.98
H -0.16 0.79 1.10
C -1.99 0.29 0.28
H 2.79 -0.68 -4.84
O -2.63 -0.09 -0.69
H -2.09 0.72 3.36
H 1.97 2.32 0.57
N -5.14 -2.19 2.46
N 1.02 -0.47 -3.03

Structure: C[P@@](CCl)c1nsc(NC(=O)[C@H](O)c2nc(N)ns2)c1CN

47
C14H25N3O2S2Si
H -3.86 5.20 -1.56
C 0.68 0.59 -0.51
H -0.32 2.94 -2.03
C -0.89 5.53 -0.15
C 1.60 -1.72 -0.30
O 0.21 -3.49 -1.02
C 1.09 -4.23 2.09
H 0.75 -5.02 1.44
S -1.79 1.13 -1.46
C 0.17 -2.23 -0.43
H 1.23 -0.35 1.35
H -2.67 4.71 -2.76
H -1.50 6.36 0.20
C 1.90 -3.10 1.78
H -1.39 -4.28 0.04
H 2.52 -3.62 -0.14
H -0.36 5.85 -1.05
H -0.15 5.31 0.62
C 1.59 -0.31 0.32
N -0.70 -1.34 -1.21
O 1.35 -3.07 3.85
H -0.33 -1.26 -2.15
C -2.82 3.48 1.06
H -0.89 -5.14 -1.43
C -1.04 -4.16 -0.99
S 0.45 2.25 0.13
C -0.82 2.65 -1.10
H 4.32 -1.88 -0.33
C -3.18 4.39 -1.85
H -0.29 -2.29 0.57
H 3.98 -1.37 1.32
H -3.40 2.57 0.88
H -1.80 -3.61 -1.55
N 2.05 -2.41 2.88
Si -1.96 4.04 -0.49
H -1.09 -0.15 0.44
H -3.78 3.51 -2.08
H -3.51 4.25 1.41
H 2.60 0.10 0.34
H 1.07 0.67 -1.53
C 2.50 -2.71 0.46
H 4.57 -2.99 1.02
N 0.76 -4.19 3.35
C -0.71 -0.03 -0.58
H -2.11 3.27 1.86
H 2.01 -1.65 -1.31
C 3.93 -2.20 0.63

Structure: CO[C@@H]1N[C@@H]2S[C@@H]([Si](C)(C)C)S[C@H]2C[C@H]1[C@@H](C)c1cnon1

27
C9H14F2O2
O -0.26 3.34 -0.49
H 2.03 -0.45 1.47
C -1.76 0.44 0.16
C 1.50 -0.44 0.51
H 1.42 1.69 0.18
F 3.32 -1.59 -0.46
C -0.46 0.92 -0.51
F 2.07 -0.39 -1.79
H -0.51 -1.11 2.14
C 2.59 -0.44 -0.53
C -0.70 2.33 -1.00
H -1.62 3.30 -2.30
H 0.37 1.15 1.44
C -1.82 -1.06 0.42
H 3.28 0.40 -0.43
H -1.88 0.99 1.09
C 0.65 -1.70 0.41
O -1.50 2.36 -2.08
C 0.73 0.89 0.44
H -0.93 -2.68 1.48
H -1.90 -1.59 -0.53
C -0.66 -1.66 1.21
H 0.41 -1.90 -0.64
H 1.26 -2.54 0.75
H -2.61 0.71 -0.48
H -2.75 -1.26 0.96
H -0.27 0.32 -1.40

Structure: O=C(O)[C@@H]1CCCC[C@@H](C(F)F)C1

32
C14H14O3S
C 1.91 1.00 -0.95
H -2.59 1.59 -1.02
C 1.04 3.18 -0.54
H -2.70 -0.67 3.22
H 1.19 4.23 -0.32
C -1.87 0.78 -1.13
H 2.52 -2.31 0.47
O 4.44 0.63 -1.42
H -1.10 3.35 -0.59
H 3.15 2.70 -0.54
C 0.63 0.49 -1.13
O 2.87 -1.27 -1.76
C 2.57 -1.40 1.06
H -2.34 1.08 1.52
H -1.98 -1.92 -1.51
H -2.32 -3.68 0.19
C -2.53 -2.29 1.82
S 3.28 -0.10 -1.05
H -1.99 0.37 -2.14
O 3.51 -0.48 0.47
H 2.96 -1.61 2.05
H -2.69 -3.06 2.56
H 0.50 -0.55 -1.36
C 2.14 2.34 -0.66
C -2.13 -1.65 -0.47
H 1.59 -0.93 1.13
C -2.34 0.04 1.23
C -2.33 -2.64 0.49
C -0.25 2.68 -0.70
C -2.13 -0.30 -0.11
C -2.54 -0.95 2.19
C -0.47 1.34 -0.99

Structure: COS(=O)(=O)c1cccc(Cc2ccccc2)c1